**Proton affinities of CSc1ncccc1[N+](=O)[O-], computed (isolated molecules, 298.15 K, machine-learned potential, ±2 kJ/mol)**

ion formed: atom; proton affinity (kJ/mol)
CSc1[nH+]cccc1[N+](=O)[O-]: N; 887.7
C[SH+]c1ncccc1[N+](=O)[O-]: S; 811.8